Calculated conformers (isolated molecules, atoms numbered as in the SMILES, hydrogens last, ±0.004 eV):

CC(C)(C)CC(=O)NCS(C)(=O)=O

conformer,shape,relative energy (eV)
1,C1-C2-C5-C6 63°; C2-C5-C6-O7 84°; C5-C6-N8-C9 176°; C6-N8-C9-S10 -93°; N8-C9-S10-C11 74°,0.000
2,C1-C2-C5-C6 -67°; C2-C5-C6-O7 73°; C5-C6-N8-C9 -179°; C6-N8-C9-S10 97°; N8-C9-S10-C11 -68°,0.019
3,C1-C2-C5-C6 -50°; C2-C5-C6-O7 -48°; C5-C6-N8-C9 180°; C6-N8-C9-S10 103°; N8-C9-S10-C11 -69°,0.028
4,C1-C2-C5-C6 -68°; C2-C5-C6-O7 27°; C5-C6-N8-C9 -172°; C6-N8-C9-S10 95°; N8-C9-S10-C11 -70°,0.048

CS(=O)(=O)C[C@@H](N)F

conformer,shape,relative energy (eV)
1,C1-S2-C5-C6 -74°; S2-C5-C6-N7 -64°; C5-C6-N7-H15 -179°; hydrogen bond N7-H···O3 2.10 Å,0.000
2,C1-S2-C5-C6 75°; S2-C5-C6-N7 171°; C5-C6-N7-H15 -176°,0.040
3,C1-S2-C5-C6 -76°; S2-C5-C6-N7 76°; C5-C6-N7-H15 63°,0.052
4,C1-S2-C5-C6 86°; S2-C5-C6-N7 -37°; C5-C6-N7-H15 -172°; hydrogen bond N7-H···O4 2.20 Å,0.123
5,C1-S2-C5-C6 160°; S2-C5-C6-N7 -68°; C5-C6-N7-H15 59°; hydrogen bond N7-H···O4 2.12 Å,0.156

N#Cc1cnoc1/N=C\c1coc(NC(=O)c2ccccc2)n1

conformer,shape,relative energy (eV)
1,O6-C7-N8-C9 76°; N8-C9-C10-C11 -176°; O12-C13-N14-C15 -180°; C13-N14-C15-O16 -146°; N14-C15-C17-C18 -156°,0.000
2,O6-C7-N8-C9 134°; N8-C9-C10-C11 174°; O12-C13-N14-C15 -161°; C13-N14-C15-O16 146°; N14-C15-C17-C18 152°,0.016
3,O6-C7-N8-C9 -131°; N8-C9-C10-C11 -171°; O12-C13-N14-C15 -36°; C13-N14-C15-O16 1°; N14-C15-C17-C18 -25°,0.025
4,O6-C7-N8-C9 80°; N8-C9-C10-C11 -178°; O12-C13-N14-C15 -25°; C13-N14-C15-O16 0°; N14-C15-C17-C18 -22°,0.043
5,O6-C7-N8-C9 91°; N8-C9-C10-C11 179°; O12-C13-N14-C15 27°; C13-N14-C15-O16 -1°; N14-C15-C17-C18 -158°,0.047

ONCOc1nnn[nH]1

conformer,shape,relative energy (eV)
1,H10-O1-N2-C3 126°; O1-N2-C3-O4 56°; N2-C3-O4-C5 65°; C3-O4-C5-N6 0°,0.000
2,H10-O1-N2-C3 125°; O1-N2-C3-O4 63°; N2-C3-O4-C5 -179°; C3-O4-C5-N6 -2°,0.098
3,H10-O1-N2-C3 58°; O1-N2-C3-O4 -59°; N2-C3-O4-C5 -71°; C3-O4-C5-N6 8°,0.104
4,H10-O1-N2-C3 -122°; O1-N2-C3-O4 87°; N2-C3-O4-C5 78°; C3-O4-C5-N6 12°,0.139
5,H10-O1-N2-C3 118°; O1-N2-C3-O4 -85°; N2-C3-O4-C5 178°; C3-O4-C5-N6 3°,0.161

C#CC/C(=C/CC#N)C1CC1

conformer,shape,relative energy (eV)
1,C2-C3-C4-C5 -120°; C4-C5-C6-C7 109°; C3-C4-C9-C10 133°,0.000
2,C2-C3-C4-C5 0°; C4-C5-C6-C7 129°; C3-C4-C9-C10 -60°,0.013
3,C2-C3-C4-C5 -113°; C4-C5-C6-C7 90°; C3-C4-C9-C10 0°,0.027
4,C2-C3-C4-C5 119°; C4-C5-C6-C7 132°; C3-C4-C9-C10 -132°,0.030
5,C2-C3-C4-C5 107°; C4-C5-C6-C7 111°; C3-C4-C9-C10 136°,0.050

N#C[C@@H]([SiH3])C[C@@H]1CO1

conformer,shape,relative energy (eV)
1,C2-C3-C5-C6 64°; C3-C5-C6-C7 140°,0.000
2,C2-C3-C5-C6 62°; C3-C5-C6-C7 -93°,0.023
3,C2-C3-C5-C6 178°; C3-C5-C6-C7 145°,0.028
4,C2-C3-C5-C6 -62°; C3-C5-C6-C7 -96°,0.056
5,C2-C3-C5-C6 173°; C3-C5-C6-C7 -91°,0.099